Bond dissociation enthalpies, calculated (gas phase, 298.15 K, ±3 kJ/mol):

CC(=O)c1cccc(C(=O)OCS)c1:

| bond | radicals formed | bond dissociation enthalpy (kJ/mol) |
| --- | --- | --- |
| C-C | [CH3] (methyl radical) + O=[C]c1cccc(C(=O)OCS)c1 | 359 |
| C-C | C[C]=O (acetyl radical) + O=C(OCS)c1c[c]ccc1 | 410 |
| C-C | CC(=O)c1c[c]ccc1 + O=[C]OCS | 454 |
| C-O | CC(=O)c1cccc([C]=O)c1 + [O]CS | 419 |
| C-O | CC(=O)c1cccc(C([O])=O)c1 + [CH2]S | 350 |
| C-S | [CH2]OC(=O)c1cccc(C(C)=O)c1 + [SH] (sulfanyl radical) | 311 |
| C-H | [CH2]C(=O)c1cccc(C(=O)OCS)c1 + [H] (hydrogen atom) | 404 |
| C-H | CC(=O)c1[c]ccc(C(=O)OCS)c1 + [H] (hydrogen atom) | 471 |
| C-H | CC(=O)c1c[c]cc(C(=O)OCS)c1 + [H] (hydrogen atom) | 473 |
| C-H | CC(=O)c1cc[c]c(C(=O)OCS)c1 + [H] (hydrogen atom) | 477 |
| C-H | CC(=O)c1cccc(C(=O)O[CH]S)c1 + [H] (hydrogen atom) | 405 |
| S-H | CC(=O)c1cccc(C(=O)OC[S])c1 + [H] (hydrogen atom) | 368 |
| C-H | CC(=O)c1[c]c(C(=O)OCS)ccc1 + [H] (hydrogen atom) | 473 |

CC(C)(C)COC(=O)c1cccc(C#N)c1:

| bond | radicals formed | bond dissociation enthalpy (kJ/mol) |
| --- | --- | --- |
| C-C | [CH3] (methyl radical) + C[C](C)COC(=O)c1cccc(C#N)c1 | 370 |
| C-C | C[C](C)C (tert-butyl radical) + [CH2]OC(=O)c1cccc(C#N)c1 | 369 |
| C-O | [CH2]C(C)(C)C + N#Cc1cccc(C([O])=O)c1 | 388 |
| C-O | CC(C)(C)C[O] + N#Cc1cccc([C]=O)c1 | 424 |
| C-C | CC(C)(C)CO[C]=O + N#Cc1c[c]ccc1 | 450 |
| C-C | CC(C)(C)COC(=O)c1c[c]ccc1 + [C]#N | 557 |
| C-H | [CH2]C(C)(C)COC(=O)c1cccc(C#N)c1 + [H] (hydrogen atom) | 430 |
| C-H | CC(C)(C)[CH]OC(=O)c1cccc(C#N)c1 + [H] (hydrogen atom) | 414 |
| C-H | CC(C)(C)COC(=O)c1[c]ccc(C#N)c1 + [H] (hydrogen atom) | 478 |
| C-H | CC(C)(C)COC(=O)c1c[c]cc(C#N)c1 + [H] (hydrogen atom) | 475 |
| C-H | CC(C)(C)COC(=O)c1cc[c]c(C#N)c1 + [H] (hydrogen atom) | 480 |
| C-H | CC(C)(C)COC(=O)c1[c]c(C#N)ccc1 + [H] (hydrogen atom) | 483 |

CC(C)(C)COC(=O)c1cccc(C(=O)O)c1:

| bond | radicals formed | bond dissociation enthalpy (kJ/mol) |
| --- | --- | --- |
| C-C | [CH3] (methyl radical) + C[C](C)COC(=O)c1cccc(C(=O)O)c1 | 368 |
| C-C | C[C](C)C (tert-butyl radical) + [CH2]OC(=O)c1cccc(C(=O)O)c1 | 368 |
| C-O | [CH2]C(C)(C)C + [O]C(=O)c1cccc(C(=O)O)c1 | 384 |
| C-O | CC(C)(C)C[O] + O=[C]c1cccc(C(=O)O)c1 | 421 |
| C-C | CC(C)(C)CO[C]=O + O=C(O)c1c[c]ccc1 | 451 |
| C-C | CC(C)(C)COC(=O)c1c[c]ccc1 + O=[C]O | 447 |
| C-O | CC(C)(C)COC(=O)c1cccc([C]=O)c1 + [OH] (hydroxyl radical) | 459 |
| C-H | [CH2]C(C)(C)COC(=O)c1cccc(C(=O)O)c1 + [H] (hydrogen atom) | 430 |
| C-H | CC(C)(C)[CH]OC(=O)c1cccc(C(=O)O)c1 + [H] (hydrogen atom) | 413 |
| C-H | CC(C)(C)COC(=O)c1[c]ccc(C(=O)O)c1 + [H] (hydrogen atom) | 477 |
| C-H | CC(C)(C)COC(=O)c1c[c]cc(C(=O)O)c1 + [H] (hydrogen atom) | 474 |
| C-H | CC(C)(C)COC(=O)c1cc[c]c(C(=O)O)c1 + [H] (hydrogen atom) | 477 |
| O-H | CC(C)(C)COC(=O)c1cccc(C([O])=O)c1 + [H] (hydrogen atom) | 459 |
| C-H | CC(C)(C)COC(=O)c1[c]c(C(=O)O)ccc1 + [H] (hydrogen atom) | 480 |

CC(C)(C)COC(=O)c1cccc(C(C)(C)C)c1:

| bond | radicals formed | bond dissociation enthalpy (kJ/mol) |
| --- | --- | --- |
| C-C | [CH3] (methyl radical) + C[C](C)COC(=O)c1cccc(C(C)(C)C)c1 | 368 |
| C-C | C[C](C)C (tert-butyl radical) + [CH2]OC(=O)c1cccc(C(C)(C)C)c1 | 366 |
| C-O | [CH2]C(C)(C)C + CC(C)(C)c1cccc(C([O])=O)c1 | 379 |
| C-O | CC(C)(C)C[O] + CC(C)(C)c1cccc([C]=O)c1 | 419 |
| C-C | CC(C)(C)CO[C]=O + CC(C)(C)c1c[c]ccc1 | 451 |
| C-C | CC(C)(C)COC(=O)c1c[c]ccc1 + C[C](C)C (tert-butyl radical) | 414 |
| C-C | C[C](C)c1cccc(C(=O)OCC(C)(C)C)c1 + [CH3] (methyl radical) | 320 |
| C-H | [CH2]C(C)(C)COC(=O)c1cccc(C(C)(C)C)c1 + [H] (hydrogen atom) | 430 |
| C-H | CC(C)(C)[CH]OC(=O)c1cccc(C(C)(C)C)c1 + [H] (hydrogen atom) | 412 |
| C-H | CC(C)(C)COC(=O)c1[c]ccc(C(C)(C)C)c1 + [H] (hydrogen atom) | 476 |
| C-H | CC(C)(C)COC(=O)c1c[c]cc(C(C)(C)C)c1 + [H] (hydrogen atom) | 471 |
| C-H | CC(C)(C)COC(=O)c1cc[c]c(C(C)(C)C)c1 + [H] (hydrogen atom) | 466 |
| C-H | [CH2]C(C)(C)c1cccc(C(=O)OCC(C)(C)C)c1 + [H] (hydrogen atom) | 429 |
| C-H | CC(C)(C)COC(=O)c1[c]c(C(C)(C)C)ccc1 + [H] (hydrogen atom) | 468 |

CC(C)(C)COC(=O)c1cccc(C(F)(F)F)c1:

| bond | radicals formed | bond dissociation enthalpy (kJ/mol) |
| --- | --- | --- |
| C-C | [CH3] (methyl radical) + C[C](C)COC(=O)c1cccc(C(F)(F)F)c1 | 369 |
| C-C | C[C](C)C (tert-butyl radical) + [CH2]OC(=O)c1cccc(C(F)(F)F)c1 | 368 |
| C-O | [CH2]C(C)(C)C + [O]C(=O)c1cccc(C(F)(F)F)c1 | 386 |
| C-O | CC(C)(C)C[O] + O=[C]c1cccc(C(F)(F)F)c1 | 423 |
| C-C | CC(C)(C)CO[C]=O + FC(F)(F)c1c[c]ccc1 | 451 |
| C-C | CC(C)(C)COC(=O)c1c[c]ccc1 + F[C](F)F | 461 |
| C-F | CC(C)(C)COC(=O)c1cccc([C](F)F)c1 + [F] (fluorine atom) | 499 |
| C-H | [CH2]C(C)(C)COC(=O)c1cccc(C(F)(F)F)c1 + [H] (hydrogen atom) | 429 |
| C-H | CC(C)(C)[CH]OC(=O)c1cccc(C(F)(F)F)c1 + [H] (hydrogen atom) | 413 |
| C-H | CC(C)(C)COC(=O)c1[c]ccc(C(F)(F)F)c1 + [H] (hydrogen atom) | 478 |
| C-H | CC(C)(C)COC(=O)c1c[c]cc(C(F)(F)F)c1 + [H] (hydrogen atom) | 475 |
| C-H | CC(C)(C)COC(=O)c1cc[c]c(C(F)(F)F)c1 + [H] (hydrogen atom) | 478 |
| C-H | CC(C)(C)COC(=O)c1[c]c(C(F)(F)F)ccc1 + [H] (hydrogen atom) | 481 |

CC(C)(C)COC(=O)c1cccc(C(N)=O)c1:

| bond | radicals formed | bond dissociation enthalpy (kJ/mol) |
| --- | --- | --- |
| C-C | [CH3] (methyl radical) + C[C](C)COC(=O)c1cccc(C(N)=O)c1 | 369 |
| C-C | C[C](C)C (tert-butyl radical) + [CH2]OC(=O)c1cccc(C(N)=O)c1 | 369 |
| C-O | [CH2]C(C)(C)C + NC(=O)c1cccc(C([O])=O)c1 | 384 |
| C-O | CC(C)(C)C[O] + NC(=O)c1cccc([C]=O)c1 | 421 |
| C-C | CC(C)(C)CO[C]=O + NC(=O)c1c[c]ccc1 | 452 |
| C-C | CC(C)(C)COC(=O)c1c[c]ccc1 + N[C]=O | 422 |
| C-N | CC(C)(C)COC(=O)c1cccc([C]=O)c1 + [NH2] (amino radical) | 413 |
| C-H | [CH2]C(C)(C)COC(=O)c1cccc(C(N)=O)c1 + [H] (hydrogen atom) | 430 |
| C-H | CC(C)(C)[CH]OC(=O)c1cccc(C(N)=O)c1 + [H] (hydrogen atom) | 413 |
| C-H | CC(C)(C)COC(=O)c1[c]ccc(C(N)=O)c1 + [H] (hydrogen atom) | 476 |
| C-H | CC(C)(C)COC(=O)c1c[c]cc(C(N)=O)c1 + [H] (hydrogen atom) | 473 |
| C-H | CC(C)(C)COC(=O)c1cc[c]c(C(N)=O)c1 + [H] (hydrogen atom) | 466 |
| N-H | CC(C)(C)COC(=O)c1cccc(C([NH])=O)c1 + [H] (hydrogen atom) | 464 |
| C-H | CC(C)(C)COC(=O)c1[c]c(C(N)=O)ccc1 + [H] (hydrogen atom) | 468 |

CC(C)(C)COC(=O)c1cccc(C2CC2)c1:

| bond | radicals formed | bond dissociation enthalpy (kJ/mol) |
| --- | --- | --- |
| C-C | [CH3] (methyl radical) + C[C](C)COC(=O)c1cccc(C2CC2)c1 | 372 |
| C-C | C[C](C)C (tert-butyl radical) + [CH2]OC(=O)c1cccc(C2CC2)c1 | 366 |
| C-O | [CH2]C(C)(C)C + [O]C(=O)c1cccc(C2CC2)c1 | 380 |
| C-O | CC(C)(C)C[O] + O=[C]c1cccc(C2CC2)c1 | 418 |
| C-C | CC(C)(C)CO[C]=O + [c]1cccc(C2CC2)c1 | 451 |
| C-C | CC(C)(C)COC(=O)c1c[c]ccc1 + [CH]1CC1 | 473 |
| C-H | [CH2]C(C)(C)COC(=O)c1cccc(C2CC2)c1 + [H] (hydrogen atom) | 430 |
| C-H | CC(C)(C)[CH]OC(=O)c1cccc(C2CC2)c1 + [H] (hydrogen atom) | 412 |
| C-H | CC(C)(C)COC(=O)c1[c]ccc(C2CC2)c1 + [H] (hydrogen atom) | 477 |
| C-H | CC(C)(C)COC(=O)c1c[c]cc(C2CC2)c1 + [H] (hydrogen atom) | 472 |
| C-H | CC(C)(C)COC(=O)c1cc[c]c(C2CC2)c1 + [H] (hydrogen atom) | 470 |
| C-H | CC(C)(C)COC(=O)c1cccc([C]2CC2)c1 + [H] (hydrogen atom) | 411 |
| C-H | CC(C)(C)COC(=O)c1cccc(C2[CH]C2)c1 + [H] (hydrogen atom) | 453 |
| C-H | CC(C)(C)COC(=O)c1[c]c(C2CC2)ccc1 + [H] (hydrogen atom) | 478 |

CC(C)(C)COC(=O)c1cccc(C=O)c1:

| bond | radicals formed | bond dissociation enthalpy (kJ/mol) |
| --- | --- | --- |
| C-C | [CH3] (methyl radical) + C[C](C)COC(=O)c1cccc(C=O)c1 | 367 |
| C-C | C[C](C)C (tert-butyl radical) + [CH2]OC(=O)c1cccc(C=O)c1 | 368 |
| C-O | [CH2]C(C)(C)C + [O]C(=O)c1cccc(C=O)c1 | 384 |
| C-O | CC(C)(C)C[O] + O=[C]c1cccc(C=O)c1 | 422 |
| C-C | CC(C)(C)CO[C]=O + O=Cc1c[c]ccc1 | 450 |
| C-C | CC(C)(C)COC(=O)c1c[c]ccc1 + [CH]=O (formyl radical) | 414 |
| C-H | [CH2]C(C)(C)COC(=O)c1cccc(C=O)c1 + [H] (hydrogen atom) | 430 |
| C-H | CC(C)(C)[CH]OC(=O)c1cccc(C=O)c1 + [H] (hydrogen atom) | 413 |
| C-H | CC(C)(C)COC(=O)c1[c]ccc(C=O)c1 + [H] (hydrogen atom) | 476 |
| C-H | CC(C)(C)COC(=O)c1c[c]cc(C=O)c1 + [H] (hydrogen atom) | 473 |
| C-H | CC(C)(C)COC(=O)c1cc[c]c(C=O)c1 + [H] (hydrogen atom) | 475 |
| C-H | CC(C)(C)COC(=O)c1cccc([C]=O)c1 + [H] (hydrogen atom) | 381 |
| C-H | CC(C)(C)COC(=O)c1[c]c(C=O)ccc1 + [H] (hydrogen atom) | 478 |